Calculated reaction energies (gas phase, 298.15 K, from a machine-learned potential, ±2 kJ/mol)

reaction,type,ΔH (kJ/mol)
CN(C=O)CP(C)C + O (water) -> CNCP(C)C + O=CO (formic acid),hydrolysis of the C(=O)-N bond,40.5